Computed reaction energies (isolated molecules, 298.15 K, machine-learned potential, ±3 kJ/mol):

reaction: type | ΔH (kJ/mol)
O=C(OCCl)c1cccc([N+](=O)[O-])c1 + ClCl → O=C(OCCl)c1cc([N+](=O)[O-])ccc1Cl + Cl: chlorination of the aromatic ring | -90.9
O=C(OCCl)c1cccc([N+](=O)[O-])c1 + O → O=C(OCO)c1cccc([N+](=O)[O-])c1 + Cl: exchange of chlorine for hydroxyl | -12.2
O=C(OCCl)c1cccc([N+](=O)[O-])c1 + O[N+](=O)[O-] → O=C(OCCl)c1cc([N+](=O)[O-])ccc1[N+](=O)[O-] + O: nitration of the aromatic ring with nitric acid | -85.0
O=C(OCCl)c1cccc([N+](=O)[O-])c1 + C → Cc1cccc([N+](=O)[O-])c1 + O=COCCl: exchange of groups with methane | 42.4
CC(=O)C1CN(C#N)CCO1 + C#N → CC(O)(C#N)C1CN(C#N)CCO1: addition of hydrogen cyanide to the carbonyl group | -48.5
CC(=O)C1CN(C#N)CCO1 + CN → CN=C(C)C1CN(C#N)CCO1 + O: imine formation with methylamine | -8.2
CC(=O)C1CN(C#N)CCO1 + O → CC(O)(O)C1CN(C#N)CCO1: hydration of the carbonyl group | -31.1
CC(=O)C1CN(C#N)CCO1 + NO → CC(=NO)C1CN(C#N)CCO1 + O: oxime formation | -48.3
CC(=O)NCC(=O)Nc1cccc(CO)c1 + ClCl → CC(=O)NC(Cl)C(=O)Nc1cccc(CO)c1 + Cl: chlorination of a saturated carbon | -106.0
CC(=O)NCC(=O)Nc1cccc(CO)c1 + O → CC(=O)O + NCC(=O)Nc1cccc(CO)c1: hydrolysis of the C(=O)-N bond | 23.7
CC(=O)NCC(=O)Nc1cccc(CO)c1 + ClCl → CC(=O)NCC(=O)Nc1cc(Cl)cc(CO)c1 + Cl: chlorination of the aromatic ring | -120.7
CC(=O)NCC(=O)Nc1cccc(CO)c1 + O[N+](=O)[O-] → CC(=O)NCC(=O)Nc1cc(CO)ccc1[N+](=O)[O-] + O: nitration of the aromatic ring with nitric acid | -117.6